Computed bonds broken and formed (gas phase, 298.15 K, bond dissociation enthalpies in kcal/mol, ±0.4 kcal/mol):

CCN=[N+]=[N-] + [H][H] (hydrogen) -> C (methane) + CN=[N+]=[N-] (methyl azide): ΔH -10.5 kcal/mol
  broken: C-C in CCN=[N+]=[N-] 82.0, H-H in [H][H] (hydrogen) 104.1
  formed: C-H in C (methane) 104.7, C-H in CN=[N+]=[N-] (methyl azide) 91.9